Calculated bond lengths and angles of C#C[C@@]1(C)CCCSC[C@H]1C(=O)OC (isolated molecules, atoms numbered as in the SMILES, hydrogens last):

| bond | length (Å) |
| --- | --- |
| C1#C2 | 1.206 |
| C2-C3 | 1.467 |
| C3-C4 | 1.538 |
| C3-C5 | 1.551 |
| C5-C6 | 1.526 |
| C6-C7 | 1.527 |
| C7-S8 | 1.806 |
| S8-C9 | 1.804 |
| C9-C10 | 1.528 |
| C10-C11 | 1.515 |
| C11=O12 | 1.204 |
| C11-O13 | 1.345 |
| O13-C14 | 1.433 |
| C10-C3 | 1.559 |
| C1-H15 | 1.062 |
| C4-H16 | 1.089 |
| C4-H17 | 1.088 |
| C4-H18 | 1.090 |
| C5-H19 | 1.091 |
| C5-H20 | 1.091 |
| C6-H21 | 1.092 |
| C6-H22 | 1.092 |
| C7-H23 | 1.089 |
| C7-H24 | 1.089 |
| C9-H25 | 1.091 |
| C9-H26 | 1.090 |
| C10-H27 | 1.090 |
| C14-H28 | 1.084 |
| C14-H29 | 1.087 |
| C14-H30 | 1.087 |

| angle | value (degrees) |
| --- | --- |
| C1-C2-C3 | 178.2 |
| C2-C3-C4 | 108.2 |
| C2-C3-C5 | 111.0 |
| C2-C3-C10 | 111.5 |
| C4-C3-C5 | 107.4 |
| C4-C3-C10 | 108.4 |
| C5-C3-C10 | 110.2 |
| C3-C5-C6 | 118.6 |
| C5-C6-C7 | 116.6 |
| C6-C7-S8 | 115.4 |
| C7-S8-C9 | 98.9 |
| S8-C9-C10 | 116.2 |
| C9-C10-C11 | 107.1 |
| C9-C10-C3 | 116.1 |